Bond dissociation enthalpies (calculated, gas phase, 298.15 K, some bonds left out, from a machine-learned potential, ±0.5 kcal/mol)

**c1nnnc2c1CCC2**

{"bond": "C-H", "radicals_formed": "[CH]1CCc2nnncc21 + [H]", "bond_dissociation_enthalpy_kcal_per_mol": 86.8}
{"bond": "C-H", "radicals_formed": "[CH]1CCc2cnnnc21 + [H]", "bond_dissociation_enthalpy_kcal_per_mol": 89.0}
{"bond": "C-H", "radicals_formed": "[CH]1Cc2cnnnc2C1 + [H]", "bond_dissociation_enthalpy_kcal_per_mol": 97.3}
{"bond": "C-H", "radicals_formed": "[c]1nnnc2c1CCC2 + [H]", "bond_dissociation_enthalpy_kcal_per_mol": 107.0}

**c1nnnc2c1CCN2**

{"bond": "C-H", "radicals_formed": "[CH]1CNc2nnncc21 + [H]", "bond_dissociation_enthalpy_kcal_per_mol": 84.2}
{"bond": "C-H", "radicals_formed": "[CH]1Cc2cnnnc2N1 + [H]", "bond_dissociation_enthalpy_kcal_per_mol": 91.2}
{"bond": "N-H", "radicals_formed": "c1nnnc2c1CC[N]2 + [H]", "bond_dissociation_enthalpy_kcal_per_mol": 95.2}
{"bond": "C-H", "radicals_formed": "[c]1nnnc2c1CCN2 + [H]", "bond_dissociation_enthalpy_kcal_per_mol": 108.5}

**c1nnnc2c1OCS2**

{"bond": "C-H", "radicals_formed": "[CH]1Oc2cnnnc2S1 + [H]", "bond_dissociation_enthalpy_kcal_per_mol": 90.7}
{"bond": "C-H", "radicals_formed": "[c]1nnnc2c1OCS2 + [H]", "bond_dissociation_enthalpy_kcal_per_mol": 109.3}

**c1nnnc2c1SCC2**

{"bond": "C-H", "radicals_formed": "[CH]1CSc2cnnnc21 + [H]", "bond_dissociation_enthalpy_kcal_per_mol": 86.7}
{"bond": "C-H", "radicals_formed": "[CH]1Cc2nnncc2S1 + [H]", "bond_dissociation_enthalpy_kcal_per_mol": 91.9}
{"bond": "C-H", "radicals_formed": "[c]1nnnc2c1SCC2 + [H]", "bond_dissociation_enthalpy_kcal_per_mol": 108.0}

**c1nnnc2cocc12**

{"bond": "C-H", "radicals_formed": "[c]1occ2nnncc12 + [H]", "bond_dissociation_enthalpy_kcal_per_mol": 120.1}
{"bond": "C-H", "radicals_formed": "[c]1occ2cnnnc12 + [H]", "bond_dissociation_enthalpy_kcal_per_mol": 121.6}